Calculated electron affinities of radicals (isolated molecules, 298.15 K, ±2 kJ/mol)

radical: anion, electron affinity (kJ/mol)
- COC[N]CC(C)(C)C: COC[N-]CC(C)(C)C, 129.9
- N#C[C]1CCN(S)C1: N#C[C-]1CCN(S)C1, 148.8
- N#CC1CCN([S])C1: N#CC1CCN([S-])C1, 169.2
- [O]C1CC(Cl)C(Br)CS1: [O-]C1CC(Cl)C(Br)CS1, 291.0